## Enthalpies of homolysis, computed (isolated molecules, 298.15 K, from a machine-learned potential, ±0.5 kcal/mol)

### SN1CCC(Br)C1

bond: radicals formed; enthalpy of homolysis (kcal/mol)
N-S: [SH] + BrC1CC[N]C1; 58.5
C-Br: SN1C[CH]CC1 + [Br]; 68.0
S-H: [S]N1CCC(Br)C1 + [H]; 68.3
C-H: SN1[CH]CC(Br)C1 + [H]; 92.0
C-H: SN1C[CH]C(Br)C1 + [H]; 95.3
C-H: SN1CC[C](Br)C1 + [H]; 96.2
C-H: SN1[CH]C(Br)CC1 + [H]; 84.7

### CCC(=O)C=CCC(=O)OC

C-C: [CH3] + [CH2]C(=O)C=CCC(=O)OC; 84.6
C-C: [CH2]C + COC(=O)CC=C[C]=O; 83.7
C-C: CC[C]=O + [CH]=CCC(=O)OC; 96.6
C-C: [CH]=CC(=O)CC + [CH2]C(=O)OC; 96.8
C-C: [CH2]C=CC(=O)CC + CO[C]=O; 75.7
C-O: CCC(=O)C=CC[C]=O + C[O]; 100.6
C-O: CCC(=O)C=CCC([O])=O + [CH3]; 88.7
C-H: [CH2]CC(=O)C=CCC(=O)OC + [H]; 101.9
C-H: C[CH]C(=O)C=CCC(=O)OC + [H]; 91.1
C-H: CCC(=O)[C]=CCC(=O)OC + [H]; 110.3
C-H: CCC(=O)C=[C]CC(=O)OC + [H]; 109.0
C-H: CCC(=O)C=C[CH]C(=O)OC + [H]; 80.8
C-H: [CH2]OC(=O)CC=CC(=O)CC + [H]; 99.7

### CC(=O)Nc1cc(CN)no1

C-C: [CH3] + NCc1cc(N[C]=O)on1; 90.2
C-N: C[C]=O + [NH]c1cc(CN)no1; 78.5
C-N: CC([NH])=O + NCc1c[c]on1; 117.2
C-C: CC(=O)Nc1c[c]no1 + [CH2]N; 100.9
C-N: [CH2]c1cc(NC(C)=O)on1 + [NH2]; 76.4
C-H: [CH2]C(=O)Nc1cc(CN)no1 + [H]; 97.8
N-H: CC(=O)[N]c1cc(CN)no1 + [H]; 94.0
C-H: CC(=O)Nc1[c]c(CN)no1 + [H]; 122.3
C-H: CC(=O)Nc1cc([CH]N)no1 + [H]; 80.6
N-H: CC(=O)Nc1cc(C[NH])no1 + [H]; 100.8